Distorted molecules: calculated positions (Å), relaxed positions (Å), forces (kJ/mol/Å, ±0.9) and work on the way back, half of force times distance (kJ/mol); atoms in the order of the SMILES, hydrogens last

**FC(F)(F)O[C@@H]1CCC=C1[SiH3]**

atom x y z x0 y0 z0 Fx Fy Fz work
F1 2.982 -0.363 0.500 3.009 -0.374 0.667 -61.3 -73.1 456.8 37.7
C2 2.366 0.306 -0.511 2.563 0.214 -0.452 760.5 -443.3 194.2 101.0
F3 2.913 -0.616 -1.385 2.751 -0.675 -1.440 -351.0 -88.2 -402.4 42.1
F4 3.314 1.185 -0.684 3.323 1.267 -0.695 -176.6 482.4 -65.4 19.3
O5 1.132 0.455 -0.149 1.296 0.615 -0.350 306.1 440.9 -315.3 92.1
C6 0.426 -0.682 -0.217 0.319 -0.450 -0.158 -863.2 1054.9 -580.8 151.4
C7 -0.345 -0.844 -1.479 -0.396 -0.793 -1.468 -192.6 -366.2 279.6 -2.9
C8 -1.650 -0.089 -1.353 -1.688 0.035 -1.456 -63.3 299.8 -338.2 37.2
C9 -1.925 0.357 0.000 -1.847 0.385 -0.004 294.2 5.5 661.6 10.2
C10 -0.692 0.129 0.959 -0.761 0.114 0.734 -626.4 -262.4 -1470.1 189.0
Si11 -0.474 0.249 2.517 -0.562 0.473 2.544 -184.1 690.1 785.1 96.0
H12 0.638 -1.253 0.391 0.838 -1.303 0.277 479.2 -1093.8 888.1 24.6
H13 -0.581 -1.967 -1.529 -0.642 -1.854 -1.455 19.7 137.0 -4.4 7.0
H14 0.198 -0.650 -2.313 0.242 -0.606 -2.328 157.7 85.1 -228.8 7.1
H15 -2.489 -0.565 -1.821 -2.541 -0.521 -1.846 -47.1 -88.2 8.2 -0.8
H16 -1.639 0.839 -2.169 -1.604 0.947 -2.053 21.3 -148.4 212.6 4.7
H17 -2.910 0.765 0.577 -2.750 0.834 0.390 232.7 -82.7 -205.1 34.9
H18 -0.222 -0.765 3.313 -0.199 -0.765 3.265 80.2 -339.3 216.0 -4.3
H19 0.422 1.400 2.845 0.499 1.470 2.772 35.5 -46.5 -5.9 0.0
H20 -1.913 1.158 3.133 -1.848 0.984 3.055 178.2 -163.5 -85.6 23.4

Sum of the work: 869.7 kJ/mol. Energy above the relaxed shape: 940.8 kJ/mol

**CC(=O)/C=C(/C)CCl**

atom x y z x0 y0 z0 Fx Fy Fz work
C1 -2.689 0.522 0.187 -2.786 0.618 0.044 -407.9 546.0 -769.5 101.0
C2 -1.663 -0.221 0.304 -1.550 -0.159 0.419 1009.7 -113.1 140.7 61.6
O3 -1.570 -1.201 0.937 -1.629 -1.248 0.955 -58.7 -447.7 162.9 13.7
C4 -0.340 0.505 0.051 -0.267 0.515 0.097 180.0 329.0 -217.2 3.2
C5 0.906 0.099 -0.270 0.949 -0.046 -0.010 184.2 -411.4 492.4 97.8
C6 2.218 0.879 -0.267 2.145 0.781 -0.365 -373.8 42.1 -649.9 43.4
C7 1.300 -1.390 0.195 1.200 -1.503 0.227 -360.4 -371.6 -233.8 35.3
Cl8 2.063 -2.212 -1.475 1.940 -2.257 -1.227 -43.0 70.1 174.0 22.6
H9 -2.873 0.807 -0.943 -2.774 0.850 -1.021 104.4 -10.2 137.6 -0.4
H10 -2.724 1.412 0.590 -2.799 1.566 0.581 66.0 436.1 232.2 30.1
H11 -3.549 0.169 0.254 -3.672 0.042 0.292 -708.8 -392.5 181.7 72.0
H12 -0.228 1.676 -0.061 -0.349 1.577 -0.108 -146.2 -186.8 27.6 17.4
H13 2.564 0.561 -1.362 2.554 0.470 -1.325 3.7 76.4 206.9 0.3
H14 1.843 1.898 -0.442 1.893 1.838 -0.413 114.3 25.5 76.0 3.2
H15 2.955 0.605 0.380 2.934 0.641 0.377 143.7 -34.0 201.6 -2.4
H16 1.912 -1.786 1.038 1.920 -1.635 1.031 32.3 152.9 -75.9 11.9
H17 0.306 -2.227 0.378 0.295 -2.049 0.447 260.4 289.2 -87.3 21.3

Sum of the work: 532.1 kJ/mol. Energy above the relaxed shape: 541.1 kJ/mol

**C#CC=C=COC**

atom x y z x0 y0 z0 Fx Fy Fz work
C1 0.262 -1.910 2.711 0.250 -1.950 2.700 -3.6 56.7 -50.4 -0.8
C2 0.554 -0.916 2.034 0.531 -0.986 2.031 -167.0 -556.2 303.8 20.9
C3 0.821 0.143 1.270 0.863 0.181 1.275 160.3 426.8 -208.6 11.0
C4 0.880 0.242 -0.060 0.868 0.212 -0.041 32.7 -39.3 -135.3 -0.9
C5 0.937 0.256 -1.416 0.917 0.234 -1.351 -349.5 39.5 427.9 17.0
O6 -0.183 0.481 -2.155 -0.107 0.533 -2.190 192.8 -26.1 -176.9 9.7
C7 -1.372 0.776 -1.534 -1.331 0.822 -1.532 152.0 233.4 222.0 8.7
H8 -0.080 -2.815 3.261 -0.001 -2.805 3.278 61.9 141.2 -74.8 2.5
H9 1.122 1.033 1.862 1.114 1.071 1.841 -29.6 -25.0 -51.3 0.2
H10 1.757 -0.014 -1.947 1.826 0.001 -1.887 215.4 -51.3 -150.2 2.5
H11 -2.026 1.015 -2.286 -2.058 1.014 -2.312 -167.2 20.5 -167.6 4.8
H12 -1.678 -0.058 -0.956 -1.646 -0.026 -0.922 -57.0 -47.5 90.8 -0.1
H13 -1.228 1.767 -0.944 -1.223 1.699 -0.892 -41.1 -172.8 -29.4 5.0

Sum of the work: 80.5 kJ/mol. Energy above the relaxed shape: 79.2 kJ/mol

**C=CC/C=C(\O)CC(C)(C)C**

atom x y z x0 y0 z0 Fx Fy Fz work
C1 3.260 1.924 1.523 3.264 1.887 1.530 93.2 -79.3 44.4 1.8
C2 2.486 2.042 0.455 2.496 2.030 0.449 7.3 -43.6 -79.9 0.5
C3 1.155 2.726 0.447 1.179 2.754 0.433 84.0 133.8 -33.5 3.1
C4 0.036 1.889 -0.009 0.031 1.885 -0.016 -93.6 -80.5 -5.1 0.4
C5 -0.340 0.753 0.594 -0.329 0.746 0.595 33.3 -38.7 35.1 0.3
O6 0.347 0.244 1.690 0.321 0.246 1.688 -15.3 34.4 -47.2 0.3
C7 -1.514 -0.100 0.160 -1.493 -0.095 0.186 120.2 36.9 105.3 2.7
C8 -1.148 -1.395 -0.553 -1.172 -1.403 -0.567 -97.2 -52.2 -108.6 2.1
C9 -2.519 -2.052 -0.913 -2.506 -2.044 -0.943 124.8 35.8 -235.3 4.5
C10 -0.397 -2.384 0.316 -0.383 -2.377 0.305 94.4 -1.9 -55.9 1.0
C11 -0.342 -1.127 -1.846 -0.386 -1.102 -1.839 -182.7 243.6 77.3 7.3
H12 2.962 2.307 2.484 2.981 2.324 2.479 -7.6 21.6 15.7 0.1
H13 4.202 1.349 1.508 4.198 1.345 1.490 -57.5 49.3 -12.0 0.1
H14 2.812 1.581 -0.492 2.804 1.578 -0.488 -21.3 26.0 43.1 0.1
H15 0.993 3.180 1.431 0.989 3.160 1.431 -13.5 -14.0 -1.6 0.2
H16 1.240 3.571 -0.259 1.254 3.608 -0.241 -3.4 -16.0 28.0 -0.1
H17 -0.559 2.187 -0.858 -0.552 2.192 -0.870 4.0 13.8 -5.6 0.1
H18 1.206 0.701 1.764 1.173 0.689 1.781 -47.7 -22.5 -8.2 0.9
H19 -2.135 0.529 -0.453 -2.140 0.513 -0.449 -33.0 10.2 -39.8 -0.1
H20 -2.068 -0.346 1.068 -2.063 -0.345 1.086 -13.5 -2.6 0.4 0.0
H21 -3.058 -2.265 -0.037 -3.096 -2.265 -0.051 -77.5 -40.1 103.1 0.8
H22 -2.341 -2.972 -1.524 -2.346 -2.979 -1.483 -16.2 44.5 68.1 1.3
H23 -3.114 -1.391 -1.583 -3.093 -1.381 -1.582 28.8 -23.6 57.2 0.2
H24 0.592 -1.980 0.563 0.600 -1.985 0.555 -20.8 -16.7 10.9 -0.1
H25 -0.929 -2.581 1.227 -0.910 -2.576 1.239 -20.5 -17.1 46.2 0.0
H26 -0.236 -3.330 -0.238 -0.255 -3.324 -0.223 -19.8 41.4 29.4 0.5
H27 -0.903 -0.391 -2.497 -0.935 -0.415 -2.487 40.7 -75.2 56.7 0.5
H28 0.579 -0.627 -1.607 0.577 -0.647 -1.609 60.9 -10.9 3.6 0.0
H29 -0.223 -2.004 -2.388 -0.205 -2.021 -2.398 49.4 -155.8 -91.9 2.2

Sum of the work: 30.9 kJ/mol. Energy above the relaxed shape: 30.9 kJ/mol